Relaxed molecules: calculated positions (Å); atoms in the order of the SMILES, hydrogens last

O/N=C/c1cccs1

Bonds of each atom but hydrogen, with their lengths:
O1: N2 1.398, H9 0.959
N2: O1 1.398, C3 1.278
C3: N2 1.278, C4 1.447, H10 1.087
C4: C3 1.447, C5 1.373, S8 1.720
C5: C4 1.373, C6 1.418, H11 1.081
C6: C5 1.418, C7 1.366, H12 1.079
C7: C6 1.366, S8 1.712, H13 1.077
S8: C4 1.720, C7 1.712

Angles: O1–N2–C3 110°, N2–C3–C4 121°, C3–C4–C5 126°, C3–C4–S8 123°, C5–C4–S8 111°, C4–C5–C6 113°, C5–C6–C7 112°, C6–C7–S8 112°, C4–S8–C7 92°

{"atoms": ["O", "N", "C", "C", "C", "C", "C", "S", "H", "H", "H", "H", "H"],
 "positions": [[0.154, 3.206, 1.602], [-0.263, 1.885, 1.416], [0.293, 1.384, 0.38], [0.015, 0.021, -0.017], [0.554, -0.631, -1.098], [0.089, -1.965, -1.221], [-0.793, -2.295, -0.231], [-1.064, -0.998, 0.853], [-0.319, 3.465, 2.395], [0.983, 1.97, -0.221], [1.257, -0.163, -1.772], [0.392, -2.644, -2.003], [-1.299, -3.234, -0.084]]}

COc1ccc(/C=C\OCCCO)cc1

Bonds of each atom but hydrogen, with their lengths:
C1: O2 1.414, H16 1.092, H17 1.085, H18 1.091
O2: C1 1.414, C3 1.359
C3: O2 1.359, C4 1.391, C15 1.396
C4: C3 1.391, C5 1.392, H19 1.079
C5: C4 1.392, C6 1.397, H20 1.079
C6: C5 1.397, C7 1.462, C14 1.404
C7: C6 1.462, C8 1.339, H21 1.082
C8: C7 1.339, O9 1.363, H22 1.083
O9: C8 1.363, C10 1.429
C10: O9 1.429, C11 1.512, H23 1.094, H24 1.093
C11: C10 1.512, C12 1.522, H25 1.093, H26 1.091
C12: C11 1.522, O13 1.414, H27 1.088, H28 1.097
O13: C12 1.414, H29 0.961
C14: C6 1.404, C15 1.382, H30 1.083
C15: C3 1.396, C14 1.382, H31 1.080

Angles: C1–O2–C3 117°, O2–C3–C4 125°, O2–C3–C15 116°, C4–C3–C15 119°, C3–C4–C5 120°, C4–C5–C6 121°, C5–C6–C7 124°, C5–C6–C14 117°, C7–C6–C14 118°, C6–C7–C8 129°, C7–C8–O9 123°, C8–O9–C10 114°, O9–C10–C11 108°, C10–C11–C12 113°, C11–C12–O13 113°, C6–C14–C15 122°, C3–C15–C14 120°

{"atoms": ["C", "O", "C", "C", "C", "C", "C", "C", "O", "C", "C", "C", "O", "C", "C", "H", "H", "H", "H", "H", "H", "H", "H", "H", "H", "H", "H", "H", "H", "H", "H"],
 "positions": [[2.825, 0.082, -4.007], [3.543, -0.025, -2.793], [2.81, -0.2, -1.662], [1.422, -0.287, -1.625], [0.768, -0.464, -0.409], [1.475, -0.554, 0.793], [0.852, -0.734, 2.103], [-0.438, -0.627, 2.444], [-1.423, -0.306, 1.559], [-2.736, -0.282, 2.122], [-3.711, 0.124, 1.04], [-3.449, 1.516, 0.482], [-2.316, 1.578, -0.362], [2.875, -0.475, 0.726], [3.537, -0.299, -0.474], [2.255, -0.827, -4.21], [3.569, 0.223, -4.784], [2.148, 0.938, -3.991], [0.835, -0.221, -2.528], [-0.307, -0.551, -0.409], [1.52, -0.964, 2.922], [-0.762, -0.783, 3.466], [-2.759, 0.435, 2.948], [-2.975, -1.273, 2.515], [-4.714, 0.098, 1.474], [-3.683, -0.602, 0.226], [-4.293, 1.832, -0.128], [-3.357, 2.229, 1.311], [-1.577, 1.202, 0.124], [3.45, -0.55, 1.641], [4.614, -0.236, -0.517]]}

COP(=O)(C[C@@H](O)COC(C)=O)OC

Bonds of each atom but hydrogen, with their lengths:
C1: O2 1.435, H15 1.088, H16 1.085, H17 1.087
O2: C1 1.435, P3 1.586
P3: O2 1.586, O4 1.470, C5 1.783, O13 1.573
O4: P3 1.470
C5: P3 1.783, C6 1.532, H18 1.091, H19 1.090
C6: C5 1.532, O7 1.410, C8 1.517, H20 1.096
O7: C6 1.410, H21 0.969
C8: C6 1.517, O9 1.433, H22 1.087, H23 1.087
O9: C8 1.433, C10 1.349
C10: O9 1.349, C11 1.500, O12 1.203
C11: C10 1.500, H24 1.084, H25 1.087, H26 1.088
O12: C10 1.203
O13: P3 1.573, C14 1.437
C14: O13 1.437, H27 1.084, H28 1.087, H29 1.088

Angles: C1–O2–P3 121°, O2–P3–O4 113°, O2–P3–C5 107°, O2–P3–O13 102°, O4–P3–C5 113°, O4–P3–O13 117°, C5–P3–O13 103°, P3–C5–C6 109°, C5–C6–O7 112°, C5–C6–C8 112°, O7–C6–C8 105°, C6–C8–O9 112°, C8–O9–C10 116°, O9–C10–C11 111°, O9–C10–O12 124°, C11–C10–O12 126°, P3–O13–C14 118°

{"atoms": ["C", "O", "P", "O", "C", "C", "O", "C", "O", "C", "C", "O", "O", "C", "H", "H", "H", "H", "H", "H", "H", "H", "H", "H", "H", "H", "H", "H", "H"],
 "positions": [[-1.324, -1.503, 1.885], [-0.327, -0.478, 2.01], [-0.593, 0.986, 1.461], [-2.021, 1.332, 1.417], [0.209, 1.111, -0.127], [-0.692, 0.494, -1.201], [-1.852, 1.266, -1.414], [0.0, 0.444, -2.55], [1.238, -0.275, -2.485], [1.142, -1.62, -2.518], [2.502, -2.251, -2.484], [0.096, -2.213, -2.567], [0.324, 1.864, 2.389], [-0.052, 2.026, 3.766], [-1.148, -2.073, 0.975], [-1.218, -2.152, 2.748], [-2.317, -1.062, 1.866], [0.371, 2.165, -0.357], [1.175, 0.607, -0.086], [-0.955, -0.532, -0.92], [-2.272, 1.395, -0.55], [-0.662, -0.018, -3.278], [0.263, 1.45, -2.866], [2.399, -3.328, -2.547], [3.1, -1.879, -3.312], [3.008, -1.977, -1.561], [0.622, 2.766, 4.181], [-1.08, 2.374, 3.834], [0.061, 1.081, 4.293]]}

CC(=O)[C@@H]1C=CCC[C@@H]1C(=O)O

Bonds of each atom but hydrogen, with their lengths:
C1: C2 1.504, H13 1.089, H14 1.085, H15 1.091
C2: C1 1.504, O3 1.211, C4 1.529
O3: C2 1.211
C4: C2 1.529, C5 1.507, C9 1.528, H16 1.092
C5: C4 1.507, C6 1.335, H17 1.083
C6: C5 1.335, C7 1.499, H18 1.083
C7: C6 1.499, C8 1.525, H19 1.095, H20 1.091
C8: C7 1.525, C9 1.527, H21 1.088, H22 1.087
C9: C4 1.528, C8 1.527, C10 1.510, H23 1.097
C10: C9 1.510, O11 1.206, O12 1.345
O11: C10 1.206
O12: C10 1.345, H24 0.966

Angles: C1–C2–O3 122°, C1–C2–C4 116°, O3–C2–C4 122°, C2–C4–C5 109°, C2–C4–C9 113°, C5–C4–C9 111°, C4–C5–C6 123°, C5–C6–C7 124°, C6–C7–C8 112°, C7–C8–C9 110°, C4–C9–C8 112°, C4–C9–C10 110°, C8–C9–C10 115°, C9–C10–O11 124°, C9–C10–O12 113°, O11–C10–O12 122°

{"atoms": ["C", "C", "O", "C", "C", "C", "C", "C", "C", "C", "O", "O", "H", "H", "H", "H", "H", "H", "H", "H", "H", "H", "H", "H"],
 "positions": [[-0.47, 2.562, -1.53], [-0.381, 1.1, -1.19], [-0.529, 0.234, -2.023], [-0.097, 0.771, 0.276], [1.38, 0.927, 0.534], [2.197, -0.101, 0.774], [1.749, -1.531, 0.806], [0.37, -1.724, 0.184], [-0.575, -0.626, 0.668], [-2.019, -0.8, 0.261], [-2.789, 0.108, 0.071], [-2.397, -2.089, 0.195], [0.314, 3.133, -1.034], [-0.419, 2.7, -2.605], [-1.43, 2.929, -1.163], [-0.632, 1.515, 0.87], [1.779, 1.934, 0.524], [3.242, 0.101, 0.974], [1.747, -1.876, 1.845], [2.48, -2.152, 0.286], [0.437, -1.674, -0.901], [-0.029, -2.7, 0.45], [-0.593, -0.663, 1.764], [-3.335, -2.08, -0.035]]}